Computed positions (Å) and forces (meV/Å, ±9), one bond to hydrogen stretched or pressed. Atoms in the order of the SMILES, hydrogens last

molecule,bond,relaxed length (Å),length (Å),"force on H, away from its neighbour (meV/Å)",energy above the relaxed shape (meV)
C[Si](C)(C)/C=C\C(=O)CC(N)=O,C4–H20,1.087,0.956,6450,369
CS[C@@H]1CC[C@@H](CCO)C1,C8–H23,1.095,0.964,6139,352

# C[Si](C)(C)/C=C\C(=O)CC(N)=O

Positions:
C1 -2.069 1.296 0.890
Si2 -1.192 -0.255 1.439
C3 -1.712 -0.628 3.198
C4 -1.607 -1.740 0.391
C5 0.677 0.010 1.577
C6 1.600 0.277 0.637
C7 1.267 0.432 -0.797
O8 0.114 0.361 -1.192
C9 2.427 0.723 -1.724
C10 2.358 0.201 -3.153
N11 1.146 0.257 -3.751
O12 3.370 -0.178 -3.712
H13 -3.149 1.143 0.945
H14 -1.822 2.132 1.546
H15 -1.811 1.568 -0.131
H16 -1.213 -1.522 3.579
H17 -1.473 0.198 3.869
H18 -2.787 -0.802 3.257
H19 -2.675 -1.954 0.471
H20 -1.395 -1.600 -0.531
H21 -1.069 -2.622 0.742
H22 1.075 -0.079 2.586
H23 2.646 0.386 0.900
H24 2.508 1.813 -1.783
H25 3.360 0.360 -1.300
H26 1.069 -0.162 -4.659
H27 0.329 0.362 -3.170

Forces:
C1 -5 -9 -16
Si2 -18 -51 80
C3 13 1 -6
C4 -1374 -911 5928
C5 -13 -1 -10
C6 8 -5 21
C7 -1 7 -6
O8 -12 -31 11
C9 9 4 -12
C10 25 -20 -15
N11 -22 12 27
O12 -16 13 11
H13 4 1 -3
H14 6 9 4
H15 -7 1 9
H16 0 5 -6
H17 2 17 20
H18 -7 1 -2
H19 -2 -6 100
H20 1448 964 -6211
H21 -32 8 92
H22 6 3 6
H23 -11 -1 -6
H24 -1 -7 7
H25 -13 5 -1
H26 4 -6 -16
H27 11 -3 -7

# CS[C@@H]1CC[C@@H](CCO)C1

Positions:
C1 3.282 2.453 -0.280
S2 2.798 0.725 -0.136
C3 1.046 0.863 -0.545
C4 0.214 1.714 0.425
C5 -1.167 1.071 0.358
C6 -0.852 -0.424 0.369
C7 -2.013 -1.302 -0.070
C8 -1.697 -2.782 -0.036
O9 -1.395 -3.136 1.308
C10 0.395 -0.542 -0.526
H11 3.083 2.826 -1.282
H12 4.352 2.503 -0.090
H13 2.765 3.069 0.453
H14 0.979 1.287 -1.549
H15 0.217 2.770 0.161
H16 0.621 1.613 1.434
H17 -1.822 1.371 1.175
H18 -1.662 1.337 -0.583
H19 -0.574 -0.705 1.387
H20 -2.300 -1.035 -1.092
H21 -2.878 -1.118 0.571
H22 -2.554 -3.353 -0.401
H23 -0.946 -2.973 -0.609
H24 -1.195 -4.072 1.338
H25 0.114 -0.831 -1.542
H26 1.086 -1.301 -0.158

Forces:
C1 -5 -21 22
S2 17 9 -1
C3 -8 -11 -17
C4 10 10 -10
C5 4 -2 -10
C6 -26 -20 -12
C7 -100 28 44
C8 -4585 1191 3335
O9 -7 -45 168
C10 6 -4 -15
H11 -5 7 -21
H12 3 3 -2
H13 -1 3 5
H14 -4 -2 13
H15 5 -4 8
H16 -8 0 2
H17 -4 0 -4
H18 9 -4 15
H19 1 3 9
H20 1 6 17
H21 1 26 -13
H22 -129 20 53
H23 4819 -1217 -3604
H24 11 16 5
H25 -1 6 6
H26 -3 3 5